Heats of reaction (computed, isolated molecules, 298.15 K, from a machine-learned potential, ±3 kJ/mol)

reaction: reaction enthalpy (kJ/mol), ΔG (kJ/mol)
COc1ccc(C(F)(F)F)cc1[N+](=O)[O-] + O = COc1ccc(C(F)(F)F)cc1 + O[N+](=O)[O-]: 96, 90
COc1ccc(C(F)(F)F)cc1Cl + Cl = COc1ccc(C(F)(F)F)cc1 + ClCl: 112, 110
COc1ccc(C(F)(F)F)c([N+](=O)[O-])c1 + O = COc1ccc(C(F)(F)F)cc1 + O[N+](=O)[O-]: 93, 86
FC(F)(F)c1ccc(OCCl)cc1 + Cl = COc1ccc(C(F)(F)F)cc1 + ClCl: 124, 120